# Computed electron affinities of radicals (gas phase, 298.15 K, ±0.6 kcal/mol)

radical: anion, electron affinity (kcal/mol)
CC(=O)N[C](O)C(=O)OCc1ccccc1: CC(=O)N[C-](O)C(=O)OCc1ccccc1, 32.4
CC(=O)N[CH]C(=O)N(C)CC1CCC1: CC(=O)N[CH-]C(=O)N(C)CC1CCC1, 36.5
CO[CH]S(=O)(=O)NCC(=O)OC: CO[CH-]S(=O)(=O)NCC(=O)OC, 42.1
[CH2]C(=O)NCC(=O)N(C)CC1CCC1: [CH2-]C(=O)NCC(=O)N(C)CC1CCC1, 42.6
C=C(C)CC(=C)[O]: C=C(C)CC(=C)[O-], 44.8
COCS(=O)(=O)N[CH]C(=O)OC: COCS(=O)(=O)N[CH-]C(=O)OC, 49.4
O=C(OCC1CC1)[C](O)C(F)(F)F: O=C(OCC1CC1)[C-](O)C(F)(F)F, 50.1
[CH2]C(=O)NC(O)C(=O)OCc1ccccc1: [CH2-]C(=O)NC(O)C(=O)OCc1ccccc1, 51.3
[CH2]C(=O)ON1CCN(C#N)CC1: [CH2-]C(=O)ON1CCN(C#N)CC1, 51.5
NC(=O)C1COC(=O)[C]1CCO: NC(=O)C1COC(=O)[C-]1CCO, 52.4
NC(=O)[C]1COC(=O)C1CCO: NC(=O)[C-]1COC(=O)C1CCO, 54.5
C=CC([O])C1CO1: C=CC([O-])C1CO1, 55.6
[CH2]C(=O)OC#CCc1ccc(Cl)cc1: [CH2-]C(=O)OC#CCc1ccc(Cl)cc1, 61.6
CC(=O)[N]CC(=O)N(C)CC1CCC1: CC(=O)[N-]CC(=O)N(C)CC1CCC1, 69.5
CC(=O)NC([O])C(=O)OCc1ccccc1: CC(=O)NC([O-])C(=O)OCc1ccccc1, 70.8
[O]C(C(=O)OCC1CC1)C(F)(F)F: O=C(OCC1CC1)C([O-])C(F)(F)F, 73.4
CC(=O)[N]C(O)C(=O)OCc1ccccc1: CC(=O)[N-]C(O)C(=O)OCc1ccccc1, 76.3
COCS(=O)(=O)[N]CC(=O)OC: COCS(=O)(=O)[N-]CC(=O)OC, 78.4
[NH]C(=O)C1COC(=O)C1CCO: [NH-]C(=O)C1COC(=O)C1CCO, 92.0